Bond lengths and angles, computed (isolated molecules, atoms numbered as in the SMILES, hydrogens last)

O=P(O)(O)Oc1ncccc1C1CC1

bond,length (Å)
O1=P2,1.446
P2-O3,1.553
P2-O4,1.587
P2-O5,1.617
O5-C6,1.361
C6:N7,1.320
N7:C8,1.343
C8:C9,1.378
C9:C10,1.396
C10:C11,1.384
C11-C12,1.482
C12-C13,1.500
C13-C14,1.503
C11:C6,1.405
C14-C12,1.507

angle,value (degrees)
O1-P2-O3,117.8
O1-P2-O4,115.0
O1-P2-O5,110.7
O3-P2-O4,103.9
O3-P2-O5,105.0
O4-P2-O5,103.0
P2-O5-C6,125.1
O5-C6-N7,118.8
O5-C6-C11,116.4
N7-C6-C11,124.8
C6-N7-C8,118.1
N7-C8-C9,122.4
C8-C9-C10,118.5
C9-C10-C11,120.4

O=P(O)(O)c1ncccc1F

bond,length (Å)
O1=P2,1.455
P2-O3,1.567
P2-O4,1.585
P2-C5,1.814
C5:N6,1.341
N6:C7,1.333
C7:C8,1.390
C8:C9,1.388
C9:C10,1.381
C10-F11,1.334
C10:C5,1.387

angle,value (degrees)
O1-P2-O3,118.9
O1-P2-O4,113.5
O1-P2-C5,114.1
O3-P2-O4,102.8
O3-P2-C5,100.1
O4-P2-C5,105.7
P2-C5-N6,115.5
P2-C5-C10,123.5
N6-C5-C10,121.0
C5-N6-C7,118.8
N6-C7-C8,122.8
C7-C8-C9,119.1
C8-C9-C10,117.3
C9-C10-F11,119.7